Isomers (computed, gas phase, 298.15 K):

**C9H10O4 (±1 kJ/mol)**

| isomer | ΔH relative to the lowest isomer listed (kJ/mol) |
| --- | --- |
| COCOC(=O)/C=C/c1ccco1 | 0 |
| COCOC(=O)/C=C\c1ccco1 | 13 |

**C11H12ClF3O3 (±3 kJ/mol)**

| isomer | ΔH relative to the lowest isomer listed (kJ/mol) |
| --- | --- |
| COC(Cc1ccc(Cl)cc1)(OC)OC(F)(F)F | 0 |
| COC(COC(F)(F)F)(OC)c1ccc(Cl)cc1 | 32 |

**C12H13N5O3S (±1.3 kJ/mol)**

| isomer | ΔH relative to the lowest isomer listed (kJ/mol) |
| --- | --- |
| C[C@](/C=N/O)(CCO)c1snnc1C(=O)c1ccnnc1 | 0 |
| C[C@](/C=N\O)(CCO)c1snnc1C(=O)c1ccnnc1 | 7 |

**C9H13NO3 (±2 kJ/mol)**

| isomer | ΔH relative to the lowest isomer listed (kJ/mol) |
| --- | --- |
| C=C(C)CC(=O)/C=C(/O)NC(C)=O | 0 |
| CC(C)N[C@H](C(=O)O)c1ccco1 | 46 |
| NCCC(=O)C[C@H](O)c1ccco1 | 103 |
| CC(=O)Oc1cc(C(C)(C)C)no1 | 117 |
| C=C[C@H](OC/C=C/[N+](=O)[O-])C(=C)C | 490 |

**C6H8N2O2 (±1.9 kJ/mol)**

| isomer | ΔH relative to the lowest isomer listed (kJ/mol) |
| --- | --- |
| CC(=O)Oc1cc(C)[nH]n1 | 0 |
| COC(=O)c1cc(C)[nH]n1 | 2 |
| CC(=O)c1cc(CO)[nH]n1 | 35 |
| COc1cc(C(C)=O)n[nH]1 | 68 |

**C14H19N3O5S2 (±1.4 kJ/mol)**

| isomer | ΔH relative to the lowest isomer listed (kJ/mol) |
| --- | --- |
| C#C[C@H]1OC[C@]([C@H](O)CC)(S(C)(=O)=O)CCN1C(=O)c1nncs1 | 0 |
| C#C[C@H]1OC[C@@]([C@@H](O)CC)(S(C)(=O)=O)CCN1C(=O)c1nncs1 | 3 |
| C#C[C@H]1OC[C@]([C@@H](O)CC)(S(C)(=O)=O)CCN1C(=O)c1nncs1 | 4 |
| C#C[C@H]1OC[C@@]([C@H](O)CC)(S(C)(=O)=O)CCN1C(=O)c1nncs1 | 6 |